Relaxed molecules: calculated positions (Å); atoms in the order of the SMILES, hydrogens last

[N-]=[N+]=NCC(=O)NCS

Double bonds: N1=N2, N2=N3, C5=O6

atom	x (Å)	y (Å)	z (Å)
N1	0.876	4.227	-0.714
N2	0.682	3.116	-0.605
N3	0.581	1.888	-0.541
C4	-0.664	1.426	0.090
C5	-0.711	-0.087	0.150
O6	-1.650	-0.645	0.690
N7	0.316	-0.747	-0.428
C8	0.400	-2.176	-0.308
S9	0.963	-2.769	1.318
H10	-0.751	1.792	1.114
H11	-1.540	1.759	-0.471
H12	1.120	-0.211	-0.709
H13	1.114	-2.554	-1.032
H14	-0.578	-2.601	-0.510
H15	-0.158	-2.418	1.957

CC[C@H]1N[C@H]1OC(F)(F)F

atom	x (Å)	y (Å)	z (Å)
C1	1.975	-1.066	-0.986
C2	1.487	-0.624	0.387
C3	0.047	-0.992	0.602
N4	-0.695	-0.205	1.609
C5	-1.044	-0.090	0.213
O6	-0.680	1.121	-0.409
C7	-1.627	2.073	-0.387
F8	-2.729	1.701	-1.053
F9	-2.016	2.393	0.845
F10	-1.138	3.151	-0.970
H11	1.868	-2.144	-1.114
H12	1.402	-0.577	-1.774
H13	3.024	-0.816	-1.126
H14	1.591	0.453	0.503
H15	2.085	-1.090	1.172
H16	-0.182	-2.050	0.530
H17	-1.382	-0.760	2.103
H18	-1.987	-0.479	-0.142